Computed reaction thermochemistry (isolated molecules, 298.15 K, ±3 kJ/mol):

reaction: reaction enthalpy (kJ/mol)
OCCCC(CF)Cc1ccccc1Cl + hydrogen chloride, Cl -> OCCCC(CF)Cc1ccccc1 + chlorine, ClCl: 123
O=[N+]([O-])c1ccccc1CC(CF)CCCO + water, O -> OCCCC(CF)Cc1ccccc1 + nitric acid, O[N+](=O)[O-]: 117
ethylbenzene, CCc1ccccc1 + OCCCCCF -> OCCCC(CF)Cc1ccccc1 + methane, C: -19
1-butanol, CCCCO + FCCCc1ccccc1 -> OCCCC(CF)Cc1ccccc1 + methane, C: -16
bromoethane, CCBr + SCCCBr -> SCCC(Br)CBr + methane, C: -19
SCCC(Cl)CBr + hydrogen bromide, Br -> SCCC(Br)CBr + hydrogen chloride, Cl: -9
BrCCBr + CCCS -> SCCC(Br)CBr + methane, C: -25
NCC(Br)CCS + hydrogen bromide, Br -> SCCC(Br)CBr + ammonia, N: -18
SCC(Cl)C(CCl)C1CC1 + hydrogen chloride, Cl -> SCCC(CCl)C1CC1 + chlorine, ClCl: 127
chloroethane, CCCl + SCCCC1CC1 -> SCCC(CCl)C1CC1 + methane, C: -20
OCC(CCS)C1CC1 + hydrogen chloride, Cl -> SCCC(CCl)C1CC1 + water, O: -28
SCCC(Cl)(CCl)C1CC1 + hydrogen chloride, Cl -> SCCC(CCl)C1CC1 + chlorine, ClCl: 122